**Calculated geometry and vibrations (isolated molecules, Å, at the energy minimum)**

**OB(O)[C@@H]1CCC[C@H]2CCSC[C@@H]2NC1, C10H20BNO2S**

35
C10H20BNO2S
H 0.1136 -3.4935 0.8091
H -1.8472 -0.0742 -0.5598
O -0.8524 3.7731 -0.3062
H 1.7201 -2.8077 0.5944
C 0.9696 -2.7100 2.6025
C 1.0205 -0.1546 0.9434
C -0.2912 1.8132 -1.8047
C 1.2290 -0.0209 2.4477
C -0.2209 -1.4682 -0.8730
C 0.8920 1.5455 -0.8745
O -2.6918 2.5787 -1.0974
H 1.8509 0.8497 2.6610
H 1.4768 2.4611 -0.7702
C -0.8853 0.5344 -2.4017
H -0.1604 0.0833 -3.0866
H 0.2656 0.1203 2.9442
H 1.5549 0.7942 -1.3108
C 0.7606 -2.6607 1.0982
H 1.4190 -3.6544 2.9068
H 0.0834 2.4164 -2.6426
H -0.5350 -2.4999 -1.0449
H -1.7373 0.8090 -3.0335
H -2.9624 1.8170 -1.6101
H 0.6903 -1.3415 -1.4658
H 0.0151 -2.6097 3.1234
C 0.1239 -1.3546 0.6161
S 2.0927 -1.4222 3.1793
B -1.3335 2.7260 -1.0398
H 0.5854 1.8298 1.1160
H -0.8139 -1.2086 1.1676
N 0.4366 1.0888 0.4468
H -1.5653 4.2783 0.0905
H -2.0735 -1.1652 -1.9096
C -1.3351 -0.5404 -1.4034
H 2.0052 -0.3325 0.4874

Vibrational wavenumbers, cm⁻¹: 48, 58, 68, 110, 135, 170, 207, 221, 250, 258, 278, 308, 336, 359, 384, 410, 437, 450, 468, 494, 502, 525, 554, 615, 659, 696, 704, 753, 774, 807, 816, 860, 875, 883, 932, 956, 980, 995, 1015, 1029, 1035, 1046, 1077, 1081, 1092, 1100, 1131, 1150, 1162, 1165, 1171, 1217, 1230, 1246, 1249, 1274, 1277, 1304, 1307, 1323, 1337, 1351, 1356, 1371, 1382, 1389, 1391, 1392, 1404, 1410, 1436, 1468, 1474, 1481, 1486, 1491, 1501, 1505, 1513, 2958, 2986, 2993, 3000, 3014, 3019, 3024, 3028, 3029, 3035, 3036, 3058, 3067, 3072, 3079, 3089, 3105, 3551, 3851, 3885
Zero-point energy: 193.0 kcal/mol
Entropy at 298.15 K (vibrations below 60 cm^-1 counted as 60): 504.9 J/(mol K)
Rotational constants (GHz): 1.009, 0.306, 0.263

**OB(O)[C@@H]1CCC[C@@H]2CNC[C@@H](B(O)O)[C@@H]2C1, C10H21B2NO4**

38
C10H21B2NO4
H 1.8886 -2.5170 0.7938
C -2.2322 0.2197 -1.5952
H -0.1745 -3.0316 -0.8184
C -1.0615 1.1769 -1.7973
H -0.8434 -1.3705 -1.5538
B -0.7883 -2.4706 0.9447
C -1.7923 -1.1383 -1.0530
H 0.4979 3.3063 -1.7851
O 2.2021 -2.0218 1.5548
H 2.4614 -0.5011 3.3481
H -1.3882 2.0021 -2.4368
H -0.9587 -0.1910 2.2180
C 2.3274 0.9792 -0.2540
C -0.4499 1.8089 -0.5464
B 1.8317 -0.7067 1.5320
C 0.7589 2.6490 -0.9544
C 1.2271 0.0409 0.2713
H -2.6438 -1.4290 0.8772
H 1.0607 3.2799 -0.1037
H -1.1991 2.4877 -0.1224
H -2.0518 0.7503 1.2410
O -0.7565 -2.7647 2.2716
N 1.8375 1.7642 -1.3788
O -0.0484 -3.2714 0.1016
H 1.0006 -0.6674 -0.5320
O 2.0752 0.0339 2.6510
H -2.4979 -1.9092 -1.3726
C -0.0270 0.8721 0.6020
H -2.7101 0.0683 -2.5650
H 2.5954 2.3084 -1.7677
H -0.1581 -3.4879 2.4714
C -1.1976 0.0703 1.1844
C -1.6441 -1.2308 0.4714
H -2.9914 0.6615 -0.9434
H -0.2766 0.6584 -2.3526
H 3.1899 0.3992 -0.5866
H 2.6559 1.6209 0.5776
H 0.2812 1.5507 1.4072

Vibrational wavenumbers, cm⁻¹: 36, 61, 97, 108, 122, 133, 148, 180, 215, 219, 288, 295, 300, 311, 326, 385, 414, 425, 438, 470, 482, 505, 528, 538, 560, 586, 609, 634, 662, 676, 693, 727, 764, 817, 839, 869, 878, 898, 909, 944, 972, 979, 996, 1020, 1027, 1033, 1040, 1052, 1062, 1070, 1081, 1104, 1114, 1140, 1170, 1175, 1182, 1198, 1222, 1236, 1248, 1272, 1276, 1301, 1304, 1326, 1332, 1354, 1358, 1364, 1366, 1374, 1383, 1395, 1399, 1406, 1415, 1425, 1433, 1446, 1480, 1491, 1494, 1500, 1508, 1510, 1512, 2936, 2950, 2975, 2989, 2996, 3003, 3017, 3023, 3027, 3033, 3047, 3064, 3065, 3066, 3069, 3074, 3533, 3828, 3851, 3854, 3857
Zero-point energy: 208.6 kcal/mol
Entropy at 298.15 K (vibrations below 60 cm^-1 counted as 60): 526.2 J/(mol K)
Rotational constants (GHz): 0.598, 0.462, 0.320

**OB(O)[C@@H]1CCC[C@@H]2CNC[C@H](B(O)O)[C@H]2C1, C10H21B2NO4**

38
C10H21B2NO4
H -0.0857 1.5027 -3.5067
O 3.0869 -0.8225 0.7346
H 2.9451 3.1832 -2.2015
C -2.1935 -0.5699 0.9730
C -0.3154 -1.1793 2.5810
H -2.4422 0.1048 1.7956
O 2.8504 0.9586 -1.4515
B 1.7680 1.7797 -1.5811
H 0.3413 -0.5727 -0.5027
H 1.3889 1.4150 0.9831
C 0.4982 0.7981 1.1417
O 2.0121 3.0503 -2.0174
H -0.8647 -0.5486 3.2863
C -1.3208 -1.6874 1.5435
H -3.1449 -0.9937 0.6417
H -1.6509 -1.3265 -1.6745
H -1.9717 -2.4134 2.0343
H -0.2091 1.4442 1.6717
C 0.2543 1.3837 -1.3578
H -0.2864 2.3197 -1.1722
B 1.9516 -1.3325 1.3076
H 2.6794 0.0720 -1.1228
O 1.8413 -2.6825 1.1853
C -0.0864 0.4030 -0.2223
N -1.6967 0.4838 -2.6915
H 0.0556 -2.0215 3.1745
H -0.8202 -2.2253 0.7326
H 1.0346 -3.0246 1.5701
H -3.1612 -0.4355 -1.5471
H 3.2022 0.1157 0.8924
C 0.8858 -0.4017 2.0324
H 1.4090 0.0139 2.9046
C -0.2770 0.8074 -2.6892
H -2.0298 1.2536 -0.1223
C -1.6149 0.2407 -0.1957
C -2.0758 -0.3247 -1.5421
H 0.2696 -0.1144 -2.9161
H -2.2270 1.3466 -2.6714

Vibrational wavenumbers, cm⁻¹: 35, 46, 84, 106, 109, 134, 154, 172, 212, 244, 270, 272, 301, 314, 357, 367, 396, 431, 437, 473, 479, 485, 520, 542, 566, 578, 590, 597, 674, 681, 759, 777, 787, 789, 828, 858, 874, 896, 916, 930, 957, 983, 996, 1006, 1013, 1024, 1038, 1045, 1055, 1076, 1096, 1097, 1125, 1150, 1165, 1166, 1170, 1187, 1203, 1230, 1244, 1265, 1283, 1295, 1310, 1324, 1336, 1347, 1364, 1368, 1377, 1383, 1385, 1392, 1394, 1402, 1406, 1418, 1424, 1429, 1484, 1494, 1495, 1496, 1500, 1501, 1515, 2943, 2978, 2987, 3001, 3004, 3005, 3008, 3014, 3020, 3022, 3039, 3043, 3061, 3068, 3075, 3086, 3507, 3818, 3845, 3870, 3891
Zero-point energy: 208.3 kcal/mol
Entropy at 298.15 K (vibrations below 60 cm^-1 counted as 60): 530.1 J/(mol K)
Rotational constants (GHz): 0.552, 0.431, 0.290

**OB(O)[C@@H]1CCC[C@@H]2COCCCC[C@@]21Sc1ccccc1, C17H25BO3S**

47
C17H25BO3S
H -1.5963 0.9313 -1.0652
H -2.9551 2.2825 0.6681
H 0.8979 1.1660 -3.8975
O 3.6163 0.0167 -0.7214
C 0.1686 1.3677 -3.1109
H 2.1662 -0.5155 -2.0840
H 4.6858 -1.6811 -0.4107
S -0.1838 1.6950 1.0821
H -4.8743 -0.3186 3.4876
H -1.2881 -0.2258 -3.2414
C -4.0588 1.0360 2.0347
H 4.0314 -1.1991 1.8123
C -0.8809 0.1062 -1.1484
H 1.5759 2.8336 -2.3493
H 0.2758 -0.7719 -2.7394
C 3.2132 -1.4882 1.1510
H 1.0657 -1.5630 -0.2589
C 2.5590 0.3765 -1.5928
C -1.6468 1.0330 1.8188
H -3.0330 -0.5433 0.3717
C 0.8202 2.1469 -1.9651
H -0.6093 1.9844 -3.5635
H -5.0225 1.4198 1.7308
H 2.2964 0.4112 1.4780
C 3.6572 -1.3351 -0.2984
C 0.8157 -0.8322 0.5145
H -1.7341 -3.1504 -1.1525
H 3.0368 -1.9449 -0.9606
H -0.6012 -0.2754 3.1562
C -3.9748 0.0611 3.0245
C 1.4508 1.2124 -0.9310
C 1.9938 -0.6341 1.4789
H -2.6612 -1.1629 4.2010
C -0.4331 0.0465 -2.6204
C 0.3178 0.4325 -0.1923
C -2.9002 1.5209 1.4337
H 3.0071 1.0045 -2.3664
B -1.6457 -1.2512 -0.8169
H -0.0306 -1.2713 1.0497
H 1.9753 1.8258 -0.1919
O -1.1860 -2.4010 -1.3974
O -2.7681 -1.3641 -0.0523
H 0.0697 2.7546 -1.4592
H 1.6775 -0.8486 2.5009
H 3.0113 -2.5469 1.3366
C -1.5714 0.0746 2.8325
C -2.7303 -0.4149 3.4240

Vibrational wavenumbers, cm⁻¹: 34, 45, 61, 83, 92, 100, 122, 149, 157, 176, 185, 209, 223, 228, 247, 274, 288, 300, 325, 352, 368, 399, 418, 431, 452, 465, 491, 496, 514, 528, 545, 575, 619, 624, 650, 661, 707, 711, 720, 720, 766, 774, 786, 840, 853, 868, 878, 887, 940, 946, 957, 968, 979, 995, 1005, 1011, 1016, 1017, 1024, 1035, 1046, 1048, 1071, 1081, 1090, 1092, 1114, 1122, 1129, 1141, 1156, 1174, 1174, 1191, 1195, 1228, 1237, 1256, 1262, 1275, 1296, 1301, 1306, 1316, 1321, 1333, 1340, 1356, 1365, 1369, 1382, 1387, 1390, 1394, 1397, 1411, 1420, 1427, 1470, 1488, 1491, 1496, 1499, 1503, 1505, 1510, 1516, 1529, 1616, 1628, 3014, 3017, 3022, 3026, 3028, 3031, 3034, 3047, 3052, 3052, 3065, 3066, 3068, 3077, 3084, 3094, 3102, 3110, 3183, 3188, 3196, 3202, 3211, 3813, 3844
Zero-point energy: 254.1 kcal/mol
Entropy at 298.15 K (vibrations below 60 cm^-1 counted as 60): 607.3 J/(mol K)
Rotational constants (GHz): 0.413, 0.207, 0.189

**OB(O)[C@@H]1CCC[C@H]2COCCCC[C@@]21Sc1ccccc1, C17H25BO3S**

47
C17H25BO3S
O -2.5073 -1.2828 -2.2813
C 1.0025 -1.2144 -2.7237
C 0.9674 -0.2794 2.2031
C 3.6219 -1.5158 -1.8367
H 1.6652 0.9206 -1.0277
O -3.8006 0.5431 -1.7399
C -0.4478 0.0757 1.7584
H -4.0551 1.1407 -1.0376
C 2.0622 -1.0134 -3.6011
C -2.3542 -0.4799 0.1698
H 2.7552 -1.9531 0.0815
H 1.8885 3.2657 0.2873
H 0.4963 2.6639 1.1442
H 1.1235 0.1394 3.2059
H 4.6386 -1.6416 -1.4914
C 2.3195 1.4957 1.3721
C 3.3725 -1.1602 -3.1586
S -0.0948 -1.8550 -0.2792
H -1.4222 -1.7002 2.4603
C -0.4763 0.9559 -0.6656
H 1.0448 -1.3647 2.2745
C -0.8077 -0.2205 0.2707
H -0.7250 0.6487 -1.6839
C 2.5672 -1.7042 -0.9513
O 2.0159 0.1164 1.3544
H -0.0159 -1.1149 -3.0738
H 3.3129 1.5629 0.9285
H -0.5976 1.1505 1.8988
H 1.8614 -0.7528 -4.6308
H -2.5230 -1.5187 0.4838
H -1.8486 -1.8831 -1.9088
H 0.8200 2.3638 -1.5271
H -2.9016 0.8154 3.2847
C 1.2529 -1.5391 -1.3885
H -2.8320 1.4464 1.0299
H -1.2016 1.7376 -0.4078
C -3.1119 0.3979 1.1698
H -4.1868 0.3373 0.9854
H -3.5515 -0.7735 2.9356
H -1.0398 -0.5652 3.7328
H 4.1950 -1.0086 -3.8433
C -1.4101 -0.6359 2.7084
C 0.8992 1.6310 -0.7216
C -2.8140 -0.0385 2.6109
H 2.3856 1.8525 2.4065
C 1.3562 2.3497 0.5516
B -2.8991 -0.3955 -1.3294

Vibrational wavenumbers, cm⁻¹: 31, 56, 63, 80, 90, 103, 129, 141, 172, 174, 198, 207, 228, 241, 265, 275, 296, 299, 316, 337, 382, 415, 421, 422, 456, 469, 494, 508, 510, 536, 546, 556, 569, 605, 622, 682, 704, 717, 726, 761, 767, 776, 792, 826, 859, 861, 885, 916, 934, 941, 956, 966, 993, 1001, 1009, 1011, 1014, 1017, 1036, 1045, 1050, 1067, 1086, 1097, 1100, 1104, 1118, 1124, 1134, 1153, 1162, 1173, 1175, 1197, 1204, 1230, 1242, 1248, 1261, 1293, 1304, 1305, 1312, 1329, 1336, 1340, 1351, 1361, 1370, 1372, 1381, 1385, 1391, 1402, 1404, 1415, 1428, 1444, 1472, 1475, 1486, 1491, 1494, 1500, 1507, 1513, 1516, 1517, 1620, 1631, 2981, 2982, 2997, 2997, 3016, 3025, 3033, 3037, 3041, 3049, 3056, 3067, 3071, 3072, 3086, 3090, 3094, 3114, 3180, 3188, 3197, 3206, 3223, 3714, 3895
Zero-point energy: 254.3 kcal/mol
Entropy at 298.15 K (vibrations below 60 cm^-1 counted as 60): 604.5 J/(mol K)
Rotational constants (GHz): 0.374, 0.248, 0.190

**OB(O)[C@@H]1CCC[C@H]2COCCCC[C@]21Sc1ccccc1, C17H25BO3S**

47
C17H25BO3S
C -1.5518 -0.7328 2.6784
O 0.6990 0.1678 2.9085
C -1.2525 -2.5392 -1.7262
H -2.6017 3.9807 -1.9809
C 1.3267 0.4721 0.5239
H -0.9916 1.3401 2.9783
H 1.4829 -0.5987 0.6744
H 3.3244 2.8600 -1.0393
H -0.2920 -1.5162 1.1467
H -2.4401 -4.3167 -1.5723
H 2.0283 -2.3080 -0.9086
H -0.7071 0.3005 4.3668
H 1.3821 2.1997 -2.4012
S 0.2911 -0.2733 -1.9499
C 0.8283 -4.0812 -0.7073
H -1.9862 -1.7191 0.8290
B -1.3448 2.5525 -1.6424
O -1.8780 3.7832 -1.3816
C 1.2133 1.0658 1.9412
H 2.2224 1.3151 2.2751
C 0.0018 -1.9643 -1.5219
C -1.4656 -3.8770 -1.4131
H -2.5923 -0.4197 2.8069
C -0.4295 -4.6461 -0.8943
C -0.6575 0.3429 3.2777
C -1.2516 0.2585 0.3365
H -0.1838 2.7090 0.1565
H -2.0559 -1.9347 -2.1245
H 2.2967 3.1119 0.3599
C 1.2082 2.7009 -1.4446
C 1.0482 -2.7477 -1.0311
H 1.0654 3.7602 -1.6652
C 2.5750 1.0357 -0.1687
H -0.5977 -5.6847 -0.6476
H -1.4503 0.9667 -2.7421
H 3.4328 0.8963 0.4921
H 1.6400 -4.6800 -0.3189
C -0.0685 2.1519 -0.7811
C 2.4202 2.5050 -0.5422
H -1.4266 -1.6591 3.2414
H -1.5518 1.1124 0.9519
C 0.0649 0.6698 -0.3527
C -1.2521 -1.0092 1.2082
H 0.6330 1.9929 1.9500
H 2.7723 0.4626 -1.0754
H -2.0182 0.1823 -0.4362
O -1.9098 1.8113 -2.6338

Vibrational wavenumbers, cm⁻¹: 16, 53, 57, 69, 83, 109, 112, 129, 163, 176, 193, 215, 229, 238, 259, 285, 302, 308, 332, 338, 383, 414, 419, 433, 442, 458, 480, 499, 516, 530, 577, 580, 616, 623, 640, 678, 705, 718, 734, 738, 764, 788, 804, 850, 860, 865, 881, 903, 932, 938, 942, 965, 985, 992, 998, 1009, 1016, 1022, 1040, 1044, 1045, 1074, 1078, 1086, 1093, 1105, 1110, 1122, 1127, 1139, 1166, 1171, 1174, 1196, 1198, 1222, 1228, 1246, 1261, 1282, 1302, 1304, 1307, 1318, 1328, 1341, 1344, 1353, 1370, 1372, 1385, 1391, 1394, 1398, 1402, 1413, 1426, 1432, 1473, 1486, 1489, 1491, 1493, 1501, 1503, 1507, 1512, 1526, 1620, 1631, 3003, 3014, 3017, 3020, 3023, 3027, 3029, 3039, 3051, 3063, 3066, 3068, 3072, 3076, 3077, 3084, 3088, 3122, 3180, 3185, 3193, 3200, 3209, 3671, 3846
Zero-point energy: 254.2 kcal/mol
Entropy at 298.15 K (vibrations below 60 cm^-1 counted as 60): 607.9 J/(mol K)
Rotational constants (GHz): 0.336, 0.228, 0.195